## Bond lengths and angles, computed (isolated molecules, atoms numbered as in the SMILES, hydrogens last)

### CP(C)[C@@H]1CC[C@@H](C(C)(C)C)[C@@H]2CC[C@H]3CCC[C@H]3N[C@H]21

bond: length (Å)
- C1-P2: 1.844
- P2-C3: 1.839
- P2-C4: 1.865
- C4-C5: 1.517
- C5-C6: 1.519
- C6-C7: 1.532
- C7-C8: 1.572
- C8-C9: 1.537
- C8-C10: 1.531
- C8-C11: 1.536
- C7-C12: 1.557
- C12-C13: 1.534
- C13-C14: 1.531
- C14-C15: 1.519
- C15-C16: 1.539
- C16-C17: 1.528
- C17-C18: 1.523
- C18-C19: 1.531
- C19-N20: 1.447
- N20-C21: 1.460
- C21-C4: 1.531
- C21-C12: 1.546
- C19-C15: 1.561

angle: value (degrees)
- C1-P2-C3: 96.6
- C1-P2-C4: 100.8
- C3-P2-C4: 101.9
- P2-C4-C5: 113.4
- P2-C4-C21: 108.2
- C5-C4-C21: 109.9
- C4-C5-C6: 110.8
- C5-C6-C7: 113.3
- C6-C7-C8: 111.1
- C6-C7-C12: 109.3
- C8-C7-C12: 116.3
- C7-C8-C9: 111.0
- C7-C8-C10: 111.9
- C7-C8-C11: 111.8

### CP(C)[C@@H]1CC[C@@H](C(F)(F)F)c2[nH]cnc2C1

bond: length (Å)
- C1-P2: 1.840
- P2-C3: 1.839
- P2-C4: 1.860
- C4-C5: 1.532
- C5-C6: 1.530
- C6-C7: 1.534
- C7-C8: 1.513
- C8-F9: 1.346
- C8-F10: 1.340
- C8-F11: 1.334
- C7-C12: 1.499
- C12:N13: 1.378
- N13:C14: 1.356
- C14:N15: 1.311
- N15:C16: 1.378
- C16-C17: 1.492
- C17-C4: 1.531
- C16:C12: 1.371

angle: value (degrees)
- C1-P2-C3: 97.5
- C1-P2-C4: 99.8
- C3-P2-C4: 99.9
- P2-C4-C5: 109.0
- P2-C4-C17: 109.3
- C5-C4-C17: 112.8
- C4-C5-C6: 116.9
- C5-C6-C7: 115.0
- C6-C7-C8: 109.5
- C6-C7-C12: 112.2
- C8-C7-C12: 112.2
- C7-C8-F9: 111.9
- C7-C8-F10: 112.4
- C7-C8-F11: 111.7

### CP(C)[C@@H]1CC[C@H](C(F)(F)F)c2[nH]cnc2C1

bond: length (Å)
- C1-P2: 1.838
- P2-C3: 1.839
- P2-C4: 1.854
- C4-C5: 1.535
- C5-C6: 1.529
- C6-C7: 1.534
- C7-C8: 1.516
- C8-F9: 1.336
- C8-F10: 1.334
- C8-F11: 1.351
- C7-C12: 1.499
- C12:N13: 1.379
- N13:C14: 1.356
- C14:N15: 1.311
- N15:C16: 1.378
- C16-C17: 1.495
- C17-C4: 1.534
- C16:C12: 1.373

angle: value (degrees)
- C1-P2-C3: 98.1
- C1-P2-C4: 99.7
- C3-P2-C4: 99.5
- P2-C4-C5: 109.4
- P2-C4-C17: 110.2
- C5-C4-C17: 112.6
- C4-C5-C6: 116.5
- C5-C6-C7: 114.4
- C6-C7-C8: 109.5
- C6-C7-C12: 110.2
- C8-C7-C12: 111.7
- C7-C8-F9: 111.6
- C7-C8-F10: 112.7
- C7-C8-F11: 111.6

### CP(C)[C@@H]1CC[C@@H](C(N)=O)[C@@H](Cl)[C@@H]1S(C)(=O)=O

bond: length (Å)
- C1-P2: 1.837
- P2-C3: 1.843
- P2-C4: 1.871
- C4-C5: 1.533
- C5-C6: 1.529
- C6-C7: 1.523
- C7-C8: 1.522
- C8-N9: 1.354
- C8=O10: 1.218
- C7-C11: 1.523
- C11-Cl12: 1.804
- C11-C13: 1.530
- C13-S14: 1.808
- S14-C15: 1.770
- S14=O16: 1.436
- S14=O17: 1.434
- C13-C4: 1.541

angle: value (degrees)
- C1-P2-C3: 97.7
- C1-P2-C4: 99.4
- C3-P2-C4: 96.7
- P2-C4-C5: 110.5
- P2-C4-C13: 116.1
- C5-C4-C13: 112.2
- C4-C5-C6: 112.2
- C5-C6-C7: 110.3
- C6-C7-C8: 118.1
- C6-C7-C11: 111.5
- C8-C7-C11: 108.0
- C7-C8-N9: 117.1
- C7-C8-O10: 120.2
- N9-C8-O10: 122.7

### CP(C)[C@@H]1CC[C@@H]([C@H](O)[C@H]2CCC[C@@H](/C=N/O)CC2)SC1

bond: length (Å)
- C1-P2: 1.839
- P2-C3: 1.839
- P2-C4: 1.858
- C4-C5: 1.528
- C5-C6: 1.527
- C6-C7: 1.524
- C7-C8: 1.534
- C8-O9: 1.426
- C8-C10: 1.528
- C10-C11: 1.533
- C11-C12: 1.528
- C12-C13: 1.525
- C13-C14: 1.528
- C14-C15: 1.499
- C15=N16: 1.272
- N16-O17: 1.408
- C14-C18: 1.541
- C18-C19: 1.528
- C7-S20: 1.818
- S20-C21: 1.808
- C21-C4: 1.523
- C19-C10: 1.531

angle: value (degrees)
- C1-P2-C3: 98.0
- C1-P2-C4: 99.3
- C3-P2-C4: 99.4
- P2-C4-C5: 110.4
- P2-C4-C21: 109.8
- C5-C4-C21: 110.2
- C4-C5-C6: 113.4
- C5-C6-C7: 114.0
- C6-C7-C8: 111.3
- C6-C7-S20: 110.8
- C8-C7-S20: 107.9
- C7-C8-O9: 110.3
- C7-C8-C10: 114.7
- O9-C8-C10: 106.7

### CP(C)[C@@H]1CC[C@H]([C@@H](O)[C@@H]2CCC[C@@H](/C=N\O)CC2)SC1

bond: length (Å)
- C1-P2: 1.839
- P2-C3: 1.839
- P2-C4: 1.857
- C4-C5: 1.530
- C5-C6: 1.526
- C6-C7: 1.527
- C7-C8: 1.539
- C8-O9: 1.425
- C8-C10: 1.536
- C10-C11: 1.533
- C11-C12: 1.532
- C12-C13: 1.529
- C13-C14: 1.538
- C14-C15: 1.499
- C15=N16: 1.276
- N16-O17: 1.409
- C14-C18: 1.533
- C18-C19: 1.527
- C7-S20: 1.818
- S20-C21: 1.812
- C21-C4: 1.525
- C19-C10: 1.528

angle: value (degrees)
- C1-P2-C3: 98.1
- C1-P2-C4: 99.5
- C3-P2-C4: 99.6
- P2-C4-C5: 110.3
- P2-C4-C21: 109.4
- C5-C4-C21: 111.0
- C4-C5-C6: 113.0
- C5-C6-C7: 113.9
- C6-C7-C8: 113.7
- C6-C7-S20: 110.5
- C8-C7-S20: 111.0
- C7-C8-O9: 111.4
- C7-C8-C10: 113.2
- O9-C8-C10: 111.5